Acidities of CS(=O)COC(=O)OC[Si](C)(C)C (calculated, gas phase, 298.15 K, machine-learned potential, ±2 kJ/mol)

ion formed: atom; deprotonation enthalpy (kJ/mol)
- [CH2-]S(=O)COC(=O)OC[Si](C)(C)C: C; 1516.5
- CS(=O)[CH-]OC(=O)OC[Si](C)(C)C: C; 1526.7